## Geometry, calculated (isolated molecules, Å, at the energy minimum)

### C=C[C@H](COC)N/C=C\c1ccc(Cl)cc1, C13H16ClNO

32
C=C[C@H](COC)N/C=C\c1ccc(Cl)cc1
C 0.847 -3.898 -1.919
C 1.150 -2.962 -1.023
C 0.919 -1.497 -1.236
C 2.252 -0.779 -1.333
O 2.000 0.603 -1.453
C 3.195 1.350 -1.502
N 0.188 -0.920 -0.114
C -1.110 -1.360 0.090
C -2.113 -0.700 0.700
C -2.067 0.645 1.273
C -0.906 1.201 1.825
C -0.905 2.482 2.366
C -2.077 3.223 2.364
Cl -2.080 4.822 3.032
C -3.251 2.694 1.844
C -3.238 1.415 1.310
H 0.380 -3.640 -2.861
H 1.056 -4.942 -1.737
H 1.603 -3.232 -0.075
H 0.384 -1.350 -2.182
H 2.806 -1.149 -2.202
H 2.844 -0.978 -0.430
H 2.919 2.397 -1.585
H 3.787 1.202 -0.594
H 3.800 1.066 -2.367
H 0.294 0.085 -0.093
H -1.297 -2.360 -0.279
H -3.066 -1.210 0.741
H 0.001 0.614 1.876
H -0.006 2.898 2.797
H -4.159 3.280 1.860
H -4.152 1.001 0.905

Rotational constants (GHz): 0.804, 0.198, 0.165

### Cc1ccc(/C=C\C(=O)CC(N)=O)cc1, C12H13NO2

28
Cc1ccc(/C=C\C(=O)CC(N)=O)cc1
C 2.713 2.592 1.236
C 1.362 2.051 0.868
C 0.243 2.300 1.661
C -0.997 1.767 1.334
C -1.147 0.952 0.209
C -2.455 0.364 -0.088
C -2.708 -0.831 -0.650
C -1.736 -1.889 -1.009
O -1.911 -2.541 -2.026
C -0.625 -2.246 -0.037
C 0.767 -2.443 -0.628
N 0.810 -3.041 -1.838
O 1.758 -2.105 -0.008
C -0.035 0.738 -0.609
C 1.201 1.272 -0.278
H 3.203 3.044 0.374
H 2.637 3.343 2.020
H 3.358 1.790 1.597
H 0.343 2.916 2.545
H -1.854 1.967 1.964
H -3.312 0.984 0.151
H -3.726 -1.076 -0.922
H -0.924 -3.206 0.394
H -0.538 -1.528 0.770
H -0.045 -3.233 -2.333
H 1.707 -3.182 -2.263
H -0.141 0.164 -1.521
H 2.053 1.075 -0.914

Rotational constants (GHz): 0.927, 0.446, 0.329

### O=C(S)/C=C/[C@H](O)c1ccc(F)cc1, C10H9FO2S

23
O=C(S)/C=C/[C@H](O)c1ccc(F)cc1
O -2.175 3.045 1.423
C -2.748 2.308 0.659
S -4.529 2.224 0.549
C -2.086 1.382 -0.287
C -0.755 1.335 -0.344
C 0.022 0.434 -1.249
O -0.894 -0.282 -2.060
C 0.910 -0.490 -0.443
C 0.338 -1.490 0.345
C 1.136 -2.346 1.090
C 2.511 -2.178 1.041
F 3.286 -3.001 1.762
C 3.110 -1.196 0.277
C 2.293 -0.352 -0.472
H -4.719 3.145 1.500
H -2.701 0.763 -0.926
H -0.176 1.975 0.312
H 0.668 1.064 -1.872
H -0.396 -0.931 -2.562
H -0.738 -1.596 0.370
H 0.715 -3.128 1.704
H 4.186 -1.104 0.267
H 2.743 0.419 -1.083

Rotational constants (GHz): 1.353, 0.230, 0.220

### COC(C[Si](C)(C)C)(OC)C(F)(F)F, C8H17F3O2Si

31
COC(C[Si](C)(C)C)(OC)C(F)(F)F
C 1.952 2.373 0.345
O 0.808 1.523 0.303
C 0.973 0.219 0.780
C -0.390 -0.445 0.668
Si -1.264 -0.727 -0.992
C -1.165 0.764 -2.104
C -3.048 -1.025 -0.512
C -0.636 -2.258 -1.857
O 1.506 0.191 2.078
C 0.679 0.762 3.079
C 2.042 -0.546 -0.034
F 1.966 -1.859 0.188
F 1.861 -0.345 -1.345
F 3.284 -0.163 0.253
H 2.496 2.255 1.280
H 1.570 3.386 0.265
H 2.620 2.171 -0.491
H -1.076 0.195 1.228
H -0.349 -1.402 1.194
H -0.140 0.970 -2.404
H -1.762 0.602 -3.003
H -1.547 1.651 -1.598
H -3.654 -1.235 -1.395
H -3.143 -1.876 0.164
H -3.477 -0.153 -0.016
H -1.276 -2.482 -2.712
H -0.664 -3.121 -1.189
H 0.383 -2.148 -2.220
H -0.171 0.120 3.308
H 0.320 1.747 2.778
H 1.303 0.857 3.962

Rotational constants (GHz): 0.828, 0.473, 0.425

### CS(=O)(=O)[C@H]1C(=O)OC[C@H]1C(=O)O, C6H8O6S

21
CS(=O)(=O)[C@H]1C(=O)OC[C@H]1C(=O)O
C 2.268 1.197 -1.189
S 0.881 1.121 -0.108
O -0.026 2.176 -0.447
O 1.344 0.971 1.239
C 0.091 -0.433 -0.572
C 0.997 -1.586 -0.142
O 1.992 -1.951 -0.697
O 0.514 -2.149 0.974
C -0.647 -1.442 1.450
C -1.189 -0.719 0.222
C -2.089 0.448 0.553
O -2.242 0.903 1.652
O -2.743 0.869 -0.539
H 1.914 1.299 -2.210
H 2.869 0.301 -1.059
H 2.817 2.085 -0.884
H -0.045 -0.415 -1.650
H -0.347 -0.739 2.222
H -1.336 -2.178 1.850
H -1.777 -1.409 -0.386
H -3.247 1.651 -0.279

Rotational constants (GHz): 0.998, 0.751, 0.540